**Vibrations, computed (isolated molecules, harmonic)**

C=CCOC(=N)CC(=O)O, C6H9NO3:

Harmonic vibrations (cm^-1): 26, 37, 72, 106, 117, 201, 212, 319, 343, 387, 466, 565, 576, 591, 624, 668, 739, 892, 924, 941, 950, 962, 991, 1012, 1020, 1038, 1119, 1158, 1160, 1234, 1270, 1296, 1322, 1379, 1413, 1448, 1453, 1463, 1506, 1700, 1724, 1822, 3045, 3068, 3080, 3106, 3157, 3169, 3256, 3521, 3768
Zero-point energy: 94.9 kcal/mol
Entropy at 298.15 K (vibrations below 60 cm^-1 counted as 60): 429.8 J/(mol K)
Rotational constants (GHz): 3.593, 0.571, 0.496

C#CN(C=C)Nc1ncn[nH]1, C6H7N5:

Harmonic vibrations (cm^-1): 44, 58, 68, 148, 180, 212, 273, 355, 395, 431, 501, 515, 539, 651, 675, 684, 690, 692, 753, 811, 859, 873, 905, 973, 986, 1035, 1055, 1104, 1206, 1233, 1294, 1300, 1323, 1335, 1400, 1442, 1496, 1575, 1629, 1689, 2194, 3174, 3225, 3275, 3276, 3469, 3515, 3684
Zero-point energy: 84.6 kcal/mol
Entropy at 298.15 K (vibrations below 60 cm^-1 counted as 60): 421.9 J/(mol K)
Rotational constants (GHz): 2.541, 0.679, 0.627

c1ccc2c(CNc3cnccn3)cncc2c1, C14H12N4:

Harmonic vibrations (cm^-1): 24, 30, 51, 102, 151, 172, 178, 206, 277, 286, 376, 398, 424, 425, 464, 485, 496, 526, 541, 578, 604, 623, 654, 680, 728, 766, 769, 800, 809, 840, 865, 884, 903, 919, 922, 966, 975, 987, 999, 1010, 1018, 1040, 1071, 1086, 1110, 1130, 1170, 1176, 1189, 1233, 1239, 1261, 1283, 1300, 1314, 1357, 1367, 1389, 1413, 1421, 1428, 1456, 1488, 1509, 1515, 1547, 1553, 1590, 1618, 1632, 1638, 1670, 3044, 3121, 3147, 3149, 3165, 3178, 3181, 3185, 3196, 3206, 3209, 3643
Zero-point energy: 149.4 kcal/mol
Entropy at 298.15 K (vibrations below 60 cm^-1 counted as 60): 491.1 J/(mol K)
Rotational constants (GHz): 0.833, 0.267, 0.222

C=C[C@@H](CC#N)S/C=C/[SiH3], C7H11NSSi:

Harmonic vibrations (cm^-1): 11, 35, 60, 77, 79, 128, 151, 190, 214, 262, 295, 316, 332, 367, 437, 535, 627, 629, 658, 784, 795, 819, 839, 855, 946, 948, 950, 951, 977, 983, 984, 1012, 1076, 1146, 1204, 1217, 1257, 1314, 1317, 1331, 1359, 1462, 1480, 1594, 1689, 2246, 2248, 2252, 2300, 3060, 3074, 3112, 3131, 3147, 3151, 3159, 3245
Zero-point energy: 98.4 kcal/mol
Entropy at 298.15 K (vibrations below 60 cm^-1 counted as 60): 482.5 J/(mol K)
Rotational constants (GHz): 2.292, 0.382, 0.342